**Electron affinities of radicals (computed, isolated molecules, 298.15 K, ±0.03 eV)**

| radical | anion | electron affinity (eV) |
| --- | --- | --- |
| COC(=O)[C]1C=C(Oc2ccccc2)C1 | COC(=O)[C-]1C=C(Oc2ccccc2)C1 | 1.389 |
| COC(=O)[C]1C=C(c2ccc(Cl)cc2)C1 | COC(=O)[C-]1C=C(c2ccc(Cl)cc2)C1 | 1.862 |
| COC(=O)[C]1C=C(c2ccc(F)cc2)C1 | COC(=O)[C-]1C=C(c2ccc(F)cc2)C1 | 1.755 |
| COC(=O)[C]1C=CC1 | COC(=O)[C-]1C=CC1 | 1.429 |
| [CH2]C(=O)OC1C=C(OC)C1 | [CH2-]C(=O)OC1C=C(OC)C1 | 1.756 |